Enthalpies of isomers of C17H23BrN6 (calculated, isolated molecules, 298.15 K, ±1.4 kJ/mol)

| isomer | enthalpy above the lowest of these (kJ/mol) |
| --- | --- |
| Nc1cn[nH]c1N(c1cccnc1)[C@H](Br)/N=C/C1CCCCCC1 | 0 |
| Nc1cn[nH]c1N(c1cccnc1)[C@H](Br)/N=C\C1CCCCCC1 | 18 |